# Computed bond dissociation enthalpies (isolated molecules, 298.15 K, from a machine-learned potential, ±2 kJ/mol)

## C=CC(NC=CCC)c1cccs1

bond	radicals formed	bond dissociation enthalpy (kJ/mol)
C-C	vinyl radical, [CH]=C + CCC=CN[CH]c1cccs1	332.4
C-N	C=C[CH]c1cccs1 + CCC=C[NH]	195.9
C-N	C=CC([NH])c1cccs1 + [CH]=CCC	417.1
C-C	[CH]=CNC(C=C)c1cccs1 + ethyl radical, [CH2]C	422.4
C-C	[CH2]C=CNC(C=C)c1cccs1 + methyl radical, [CH3]	302.0
C-C	C=C[CH]NC=CCC + [c]1cccs1	353.3
C-H	[CH]=CC(NC=CCC)c1cccs1 + hydrogen atom, [H]	466.1
C-H	C=[C]C(NC=CCC)c1cccs1 + hydrogen atom, [H]	457.1
C-H	C=C[C](NC=CCC)c1cccs1 + hydrogen atom, [H]	299.6
N-H	C=CC([N]C=CCC)c1cccs1 + hydrogen atom, [H]	347.7
C-H	C=CC(N[C]=CCC)c1cccs1 + hydrogen atom, [H]	446.4
C-H	C=CC(NC=[C]CC)c1cccs1 + hydrogen atom, [H]	457.2
C-H	C=CC(NC=C[CH]C)c1cccs1 + hydrogen atom, [H]	348.7
C-H	[CH2]CC=CNC(C=C)c1cccs1 + hydrogen atom, [H]	424.5
C-H	C=CC(NC=CCC)c1[c]ccs1 + hydrogen atom, [H]	483.2
C-H	C=CC(NC=CCC)c1c[c]cs1 + hydrogen atom, [H]	482.6
C-H	C=CC(NC=CCC)c1cc[c]s1 + hydrogen atom, [H]	491.0

## CCCOc1cccc(CN)c1

bond	radicals formed	bond dissociation enthalpy (kJ/mol)
C-C	methyl radical, [CH3] + [CH2]COc1cccc(CN)c1	378.6
C-C	ethyl radical, [CH2]C + [CH2]Oc1cccc(CN)c1	366.6
C-O	[CH2]CC + NCc1cccc([O])c1	280.3
C-O	CCC[O] + NCc1c[c]ccc1	426.9
C-C	CCCOc1c[c]ccc1 + [CH2]N	397.5
C-N	[CH2]c1cccc(OCCC)c1 + amino radical, [NH2]	305.8
C-H	[CH2]CCOc1cccc(CN)c1 + hydrogen atom, [H]	426.2
C-H	C[CH]COc1cccc(CN)c1 + hydrogen atom, [H]	417.8
C-H	CC[CH]Oc1cccc(CN)c1 + hydrogen atom, [H]	403.7
C-H	CCCOc1[c]ccc(CN)c1 + hydrogen atom, [H]	472.5
C-H	CCCOc1c[c]cc(CN)c1 + hydrogen atom, [H]	470.5
C-H	CCCOc1cc[c]c(CN)c1 + hydrogen atom, [H]	475.1
C-H	CCCOc1cccc([CH]N)c1 + hydrogen atom, [H]	336.7
N-H	CCCOc1cccc(C[NH])c1 + hydrogen atom, [H]	418.1
C-H	CCCOc1[c]c(CN)ccc1 + hydrogen atom, [H]	470.7

## CNC(=O)C(N)F

bond	radicals formed	bond dissociation enthalpy (kJ/mol)
C-N	methyl radical, [CH3] + [NH]C(=O)C(N)F	405.3
C-N	C[NH] + NC(F)[C]=O	414.9
C-C	CN[C]=O + N[CH]F	360.6
C-N	CNC(=O)[CH]F + amino radical, [NH2]	371.0
C-F	CNC(=O)[CH]N + fluorine atom, [F]	423.1
C-H	[CH2]NC(=O)C(N)F + hydrogen atom, [H]	393.4
N-H	C[N]C(=O)C(N)F + hydrogen atom, [H]	453.8
C-H	CNC(=O)[C](N)F + hydrogen atom, [H]	371.7
N-H	CNC(=O)C([NH])F + hydrogen atom, [H]	426.2